**Calculated enthalpies of homolysis (isolated molecules, 298.15 K, ±0.5 kcal/mol)**

**CSC=C=CCN**

| bond | radicals formed | enthalpy of homolysis (kcal/mol) |
| --- | --- | --- |
| C-S | C[S] + [CH]=C=CCN | 64.5 |
| C-S | [CH3] (methyl radical) + NCC=C=C[S] | 68.5 |
| C-C | [CH]=C=CSC + [CH2]N | 68.6 |
| C-N | [CH2]C=C=CSC + [NH2] (amino radical) | 72.8 |
| C-H | CSC=C=C[CH]N + [H] (hydrogen atom) | 77.0 |
| C-H | CSC=C=[C]CN + [H] (hydrogen atom) | 85.0 |
| C-H | CS[C]=C=CCN + [H] (hydrogen atom) | 88.8 |
| C-H | [CH2]SC=C=CCN + [H] (hydrogen atom) | 94.9 |
| N-H | CSC=C=CC[NH] + [H] (hydrogen atom) | 100.8 |

**CSC=C=CCc1ccc(C(F)(F)F)cc1**

| bond | radicals formed | enthalpy of homolysis (kcal/mol) |
| --- | --- | --- |
| C-C | [CH]=C=CSC + [CH2]c1ccc(C(F)(F)F)cc1 | 63.4 |
| C-S | C[S] + [CH]=C=CCc1ccc(C(F)(F)F)cc1 | 64.7 |
| C-S | [CH3] (methyl radical) + FC(F)(F)c1ccc(CC=C=C[S])cc1 | 68.6 |
| C-H | CSC=C=C[CH]c1ccc(C(F)(F)F)cc1 + [H] (hydrogen atom) | 81.9 |
| C-H | CSC=C=[C]Cc1ccc(C(F)(F)F)cc1 + [H] (hydrogen atom) | 84.6 |
| C-H | CS[C]=C=CCc1ccc(C(F)(F)F)cc1 + [H] (hydrogen atom) | 86.8 |
| C-C | [CH2]C=C=CSC + FC(F)(F)c1cc[c]cc1 | 90.1 |
| C-H | [CH2]SC=C=CCc1ccc(C(F)(F)F)cc1 + [H] (hydrogen atom) | 94.0 |
| C-C | CSC=C=CCc1cc[c]cc1 + F[C](F)F | 110.9 |
| C-H | CSC=C=CCc1[c]cc(C(F)(F)F)cc1 + [H] (hydrogen atom) | 113.1 |
| C-H | CSC=C=CCc1c[c]c(C(F)(F)F)cc1 + [H] (hydrogen atom) | 114.0 |
| C-F | CSC=C=CCc1ccc([C](F)F)cc1 + [F] (fluorine atom) | 119.4 |

**CSCC=C=CC(C)=O**

| bond | radicals formed | enthalpy of homolysis (kcal/mol) |
| --- | --- | --- |
| C-S | C[S] + [CH2]C=C=CC(C)=O | 61.0 |
| C-C | [CH2]SC + [CH]=C=CC(C)=O | 70.8 |
| C-S | [CH3] (methyl radical) + CC(=O)C=C=CC[S] | 75.0 |
| C-C | [CH]=C=CCSC + C[C]=O (acetyl radical) | 75.2 |
| C-H | CS[CH]C=C=CC(C)=O + [H] (hydrogen atom) | 84.0 |
| C-C | CSCC=C=C[C]=O + [CH3] (methyl radical) | 85.8 |
| C-H | CSC[C]=C=CC(C)=O + [H] (hydrogen atom) | 87.2 |
| C-H | CSCC=C=[C]C(C)=O + [H] (hydrogen atom) | 91.2 |
| C-H | [CH2]SCC=C=CC(C)=O + [H] (hydrogen atom) | 94.4 |
| C-H | [CH2]C(=O)C=C=CCSC + [H] (hydrogen atom) | 96.8 |

**CSCC=C=CCCO**

| bond | radicals formed | enthalpy of homolysis (kcal/mol) |
| --- | --- | --- |
| C-S | C[S] + [CH2]C=C=CCCO | 61.4 |
| C-C | [CH2]SC + [CH]=C=CCCO | 72.7 |
| C-S | [CH3] (methyl radical) + OCCC=C=CC[S] | 74.8 |
| C-C | [CH2]C=C=CCSC + [CH2]O | 75.3 |
| C-C | [CH]=C=CCSC + [CH2]CO | 80.6 |
| C-H | CS[CH]C=C=CCCO + [H] (hydrogen atom) | 86.1 |
| C-H | CSCC=C=[C]CCO + [H] (hydrogen atom) | 86.6 |
| C-H | CSC[C]=C=CCCO + [H] (hydrogen atom) | 88.4 |
| C-H | CSCC=C=C[CH]CO + [H] (hydrogen atom) | 88.8 |
| C-H | [CH2]SCC=C=CCCO + [H] (hydrogen atom) | 94.9 |
| C-H | CSCC=C=CC[CH]O + [H] (hydrogen atom) | 95.1 |
| C-O | [CH2]CC=C=CCSC + [OH] (hydroxyl radical) | 96.1 |
| O-H | CSCC=C=CCC[O] + [H] (hydrogen atom) | 106.2 |